**Reaction energies, computed (gas phase, 298.15 K, ±0.6 to 1.3 kcal/mol)**

reaction,type,heat of reaction (kcal/mol),Gibbs energy of reaction (kcal/mol),log10 K
NS(=O)(=O)C1CCCCC2OCCC21 + ClCl = NS(=O)(=O)C1C(Cl)CCCC2OCCC21 + Cl,chlorination of a saturated carbon,-28.5,-27.8,20.4
NS(=O)(=O)C1CCCCC2OCCC21 + ClCl = NS(=O)(=O)C1(Cl)CCCCC2OCCC21 + Cl,chlorination of a saturated carbon,-27.2,-26.0,19.1
NS(=O)(=O)C1CCCCO1 + ClCl = NS(=O)(=O)C1OCCCC1Cl + Cl,chlorination of a saturated carbon,-29.4,-28.0,20.5
NS(=O)(=O)C1CCCCO1 + ClCl = NS(=O)(=O)C1CCC(Cl)CO1 + Cl,chlorination of a saturated carbon,-30.6,-29.9,21.9
NS(=O)(=O)C1CCCN1 + ClCl = NS(=O)(=O)C1CC(Cl)CN1 + Cl,chlorination of a saturated carbon,-29.5,-28.8,21.1
NS(=O)(=O)C1CCCN1 + ClCl = NS(=O)(=O)C1CCC(Cl)N1 + Cl,chlorination of a saturated carbon,-36.0,-35.1,25.7
NS(=O)(=O)C1CCCO1 + ClCl = NS(=O)(=O)C1CCC(Cl)O1 + Cl,chlorination of a saturated carbon,-33.6,-32.9,24.1
NS(=O)(=O)C1CCCO1 + ClCl = NS(=O)(=O)C1(Cl)CCCO1 + Cl,chlorination of a saturated carbon,-30.3,-29.5,21.6
NS(=O)(=O)C1CCCS1 + ClCl = NS(=O)(=O)C1SCCC1Cl + Cl,chlorination of a saturated carbon,-29.0,-28.2,20.7
NS(=O)(=O)C1CCCS1 + ClCl = NS(=O)(=O)C1CC(Cl)CS1 + Cl,chlorination of a saturated carbon,-28.7,-28.0,20.6
NS(=O)(=O)C1CCCS1 + OO = NS(=O)(=O)C1CCCS1=O + O,oxidation of the sulfur atom with hydrogen peroxide,-49.5,-47.8,35.0
NS(=O)(=O)C1CCN1 + ClCl = NS(=O)(=O)C1(Cl)CCN1 + Cl,chlorination of a saturated carbon,-30.5,-29.7,21.8
NS(=O)(=O)C1CCN1 + ClCl = NS(=O)(=O)C1CC(Cl)N1 + Cl,chlorination of a saturated carbon,-33.3,-32.9,24.1
NS(=O)(=O)C1CCO1 + ClCl = NS(=O)(=O)C1(Cl)CCO1 + Cl,chlorination of a saturated carbon,-31.1,-30.4,22.3
NS(=O)(=O)C1CCO1 + ClCl = NS(=O)(=O)C1CC(Cl)O1 + Cl,chlorination of a saturated carbon,-32.3,-32.0,23.5
NS(=O)(=O)C1CCSC1 + OO = NS(=O)(=O)C1CCS(=O)C1 + O,oxidation of the sulfur atom with hydrogen peroxide,-53.1,-50.6,37.1
NS(=O)(=O)C1CCSC1 + ClCl = NS(=O)(=O)C1CSCC1Cl + Cl,chlorination of a saturated carbon,-27.9,-27.1,19.9
NS(=O)(=O)C1CCSC1 + ClCl = NS(=O)(=O)C1CCSC1Cl + Cl,chlorination of a saturated carbon,-27.1,-26.1,19.1
NS(=O)(=O)C1CCSCCC(C(=O)c2cccc3ncccc23)C1 + C#N = N#CC(O)(c1cccc2ncccc12)C1CCSCCC(S(N)(=O)=O)C1,addition of hydrogen cyanide to the carbonyl group,-8.5,3.3,-2.4
NS(=O)(=O)C1CCSCCC(C(=O)c2cccc3ncccc23)C1 + C = CC1CCSCCC(S(N)(=O)=O)C1 + O=Cc1cccc2ncccc12,exchange of groups with methane,7.5,3.9,-2.9
NS(=O)(=O)C1CCSCCC(C(=O)c2cccc3ncccc23)C1 + CO = COC(O)(c1cccc2ncccc12)C1CCSCCC(S(N)(=O)=O)C1,addition of methanol to the carbonyl group,-9.2,5.2,-3.8
NS(=O)(=O)C1CCSCCC(C(=O)c2cccc3ncccc23)C1 + NO = NS(=O)(=O)C1CCSCCC(C(=NO)c2cccc3ncccc23)C1 + O,oxime formation,-8.8,-7.0,5.1
NS(=O)(=O)C1CCSCCC(C(=O)c2cccc3ncccc23)C1 + O = NS(=O)(=O)C1CCSCCC(C(O)(O)c2cccc3ncccc23)C1,hydration of the carbonyl group,-3.3,9.2,-6.7
NS(=O)(=O)C1CCSCCC(C(=O)c2cccc3ncccc23)C1 + O[N+](=O)[O-] = NS(=O)(=O)C1CCSCCC(C(=O)c2c([N+](=O)[O-])ccc3ncccc23)C1 + O,nitration of the aromatic ring with nitric acid,-25.7,-23.8,17.4
NS(=O)(=O)C1CCSCCC(C(=O)c2cccc3ncccc23)C1 + ClCl = NS(=O)(=O)C1CC(C(=O)c2cccc3ncccc23)CCSCC1Cl + Cl,chlorination of a saturated carbon,-28.2,-27.1,19.9
NS(=O)(=O)C1CCSCCC(C(=O)c2cccc3ncccc23)C1 + O[N+](=O)[O-] = NS(=O)(=O)C1CCSCCC(C(=O)c2cccc3ncc([N+](=O)[O-])cc23)C1 + O,nitration of the aromatic ring with nitric acid,-27.2,-25.7,18.8
NS(=O)(=O)C1CCc2cc(S(=O)(=O)C(Br)C=NO)ccc2N1 + C = C=NO + CC(Br)S(=O)(=O)c1ccc2c(c1)CCC(S(N)(=O)=O)N2,exchange of groups with methane,5.7,2.6,-1.9
NS(=O)(=O)C1CCc2cc(S(=O)(=O)C(Br)C=NO)ccc2N1 + [H][H] = NS(=O)(=O)C1CCc2cc(S(=O)(=O)C(Br)CNO)ccc2N1,hydrogenation of the C=N bond,-15.3,-7.3,5.4
NS(=O)(=O)C1CCc2cc(S(=O)(=O)C(Br)C=NO)ccc2N1 + ClCl = NS(=O)(=O)C1CCc2cc(S(=O)(=O)C(Br)C=NO)c(Cl)cc2N1 + Cl,chlorination of the aromatic ring,-22.3,-22.5,16.5
NS(=O)(=O)C1CCc2cc(S(=O)(=O)C(Br)C=NO)ccc2N1 + O[N+](=O)[O-] = NS(=O)(=O)C1CCc2cc(S(=O)(=O)C(Br)C=NO)c([N+](=O)[O-])cc2N1 + O,nitration of the aromatic ring with nitric acid,-19.7,-19.0,13.9
NS(=O)(=O)C1CCc2cc(S(=O)(=O)C(Br)C=NO)ccc2N1 + C = CC=NO + NS(=O)(=O)C1CCc2cc(S(=O)(=O)CBr)ccc2N1,exchange of groups with methane,4.5,1.0,-0.7
NS(=O)(=O)C1CCc2cc(S(=O)(=O)C(Br)C=NO)ccc2N1 + ClCl = NS(=O)(=O)C1Nc2ccc(S(=O)(=O)C(Br)C=NO)cc2CC1Cl + Cl,chlorination of a saturated carbon,-25.0,-25.3,18.6
NS(=O)(=O)C1CCc2cc(S(=O)(=O)C(Br)C=NO)ccc2N1 + N = NC(C=NO)S(=O)(=O)c1ccc2c(c1)CCC(S(N)(=O)=O)N2 + Br,exchange of bromine for amino,2.9,2.4,-1.8
NS(=O)(=O)C1CCc2cc(S(=O)(=O)C(Br)C=NO)ccc2N1 + O[N+](=O)[O-] = NS(=O)(=O)C1CCc2cc(S(=O)(=O)C(Br)C=NO)cc([N+](=O)[O-])c2N1 + O,nitration of the aromatic ring with nitric acid,-26.1,-25.0,18.3
NS(=O)(=O)C1CNC1 + ClCl = NS(=O)(=O)C1(Cl)CNC1 + Cl,chlorination of a saturated carbon,-27.5,-26.4,19.3
NS(=O)(=O)C1CNC1 + ClCl = NS(=O)(=O)C1CNC1Cl + Cl,chlorination of a saturated carbon,-32.5,-32.0,23.4